## Dissociation curves, calculated (isolated molecules, molecules kept rigid in the shapes that they have in contact, zero with the same shapes far apart, ±0.004 eV)

### CC#C[SiH2]CCl and N-methylacetamide (CNC(C)=O), Cl···H

distance (Å): interaction energy (eV)
- 2.30: -0.275
- 2.50: -0.346
- 2.70: -0.364
- 2.90: -0.353
- 3.10: -0.327
- 3.40: -0.280
- 3.70: -0.232
- 4.20: -0.163
- 4.70: -0.113
- 5.70: -0.054
- 6.70: -0.027
- 8.70: -0.009

### C[S@@](=O)/C=N/O and c1cnc[nH]1, H···N

- 1.36: -0.171
- 1.56: -0.474
- 1.76: -0.539
- 1.96: -0.504
- 2.16: -0.435
- 2.46: -0.329
- 2.76: -0.243
- 3.26: -0.148
- 3.76: -0.094
- 4.76: -0.044
- 5.76: -0.023
- 7.76: -0.010